# Electron affinities of radicals (calculated, gas phase, 298.15 K, machine-learned potential, ±2 kJ/mol)

radical: anion; electron affinity (kJ/mol)
- CSCN(C)C(=O)[CH]OC(C)=O: CSCN(C)C(=O)[CH-]OC(C)=O; 186.9
- [CH2]C(=O)OCC(=O)N(C)CSC: [CH2-]C(=O)OCC(=O)N(C)CSC; 219.6